Computed proton affinities of NC(=O)CCCB(O)O (gas phase, 298.15 K, from a machine-learned potential, ±0.5 kcal/mol)

| ion formed | atom | proton affinity (kcal/mol) |
| --- | --- | --- |
| NC(=[OH+])CCCB(O)O | O | 219.6 |
| NC(=O)CCCB(O)[OH2+] | O | 193.7 |